# Conformers (calculated, gas phase, atoms numbered as in the SMILES, hydrogens last, ±0.1 kcal/mol)

## COC(=O)N1CCCCC1

{"conformer": "1", "shape": "C1-O2-C3-O4 -1°; O2-C3-N5-C6 11°", "relative_energy_kcal_per_mol": 0.00}
{"conformer": "2", "shape": "C1-O2-C3-O4 -1°; O2-C3-N5-C6 175°", "relative_energy_kcal_per_mol": 0.03}
{"conformer": "3", "shape": "C1-O2-C3-O4 1°; O2-C3-N5-C6 -2°", "relative_energy_kcal_per_mol": 4.49}

## COC1CCN(C(F)(F)F)CC1

{"conformer": "1", "shape": "C1-O2-C3-C4 -75°; C5-N6-C7-F8 56°; O2 on C3 axial; C7 on N6 equatorial", "relative_energy_kcal_per_mol": 0.00}
{"conformer": "2", "shape": "C1-O2-C3-C4 -166°; C5-N6-C7-F8 -55°; O2 on C3 equatorial; C7 on N6 equatorial", "relative_energy_kcal_per_mol": 0.26}
{"conformer": "3", "shape": "C1-O2-C3-C4 77°; C5-N6-C7-F8 -67°; O2 on C3 axial; C7 on N6 axial", "relative_energy_kcal_per_mol": 1.59}
{"conformer": "4", "shape": "C1-O2-C3-C4 64°; C5-N6-C7-F8 -56°; O2 on C3 equatorial; C7 on N6 equatorial", "relative_energy_kcal_per_mol": 2.36}
{"conformer": "5", "shape": "C1-O2-C3-C4 80°; C5-N6-C7-F8 -61°", "relative_energy_kcal_per_mol": 5.62}

## COC1CCN(CO)CC1

{"conformer": "1", "shape": "C1-O2-C3-C4 -72°; C5-N6-C7-O8 61°; N6-C7-O8-H21 76°; O2 on C3 equatorial; C7 on N6 equatorial", "relative_energy_kcal_per_mol": 0.00}
{"conformer": "2", "shape": "C1-O2-C3-C4 -73°; C5-N6-C7-O8 -167°; N6-C7-O8-H21 53°; O2 on C3 equatorial; C7 on N6 equatorial", "relative_energy_kcal_per_mol": 0.03}
{"conformer": "3", "shape": "C1-O2-C3-C4 -170°; C5-N6-C7-O8 -168°; N6-C7-O8-H21 -153°; O2 on C3 equatorial; C7 on N6 equatorial", "relative_energy_kcal_per_mol": 3.07}
{"conformer": "4", "shape": "C1-O2-C3-C4 172°; C5-N6-C7-O8 63°; N6-C7-O8-H21 75°", "relative_energy_kcal_per_mol": 5.94}
{"conformer": "5", "shape": "C1-O2-C3-C4 77°; C5-N6-C7-O8 -66°; N6-C7-O8-H21 -55°", "relative_energy_kcal_per_mol": 6.40}

## COC1CCN(Cc2ccccc2)CC1

{"conformer": "1", "shape": "C1-O2-C3-C4 72°; C5-N6-C7-C8 67°; N6-C7-C8-C9 -126°; O2 on C3 equatorial; C7 on N6 equatorial", "relative_energy_kcal_per_mol": 0.00}
{"conformer": "2", "shape": "C1-O2-C3-C4 167°; C5-N6-C7-C8 66°; N6-C7-C8-C9 -127°; O2 on C3 equatorial; C7 on N6 equatorial", "relative_energy_kcal_per_mol": 0.04}
{"conformer": "3", "shape": "C1-O2-C3-C4 -71°; C5-N6-C7-C8 63°; N6-C7-C8-C9 89°; O2 on C3 equatorial; C7 on N6 equatorial", "relative_energy_kcal_per_mol": 1.18}
{"conformer": "4", "shape": "C1-O2-C3-C4 -58°; C5-N6-C7-C8 67°; N6-C7-C8-C9 -126°; O2 on C3 equatorial; C7 on N6 equatorial", "relative_energy_kcal_per_mol": 2.04}

## COC1CCN(F)CC1

{"conformer": "1", "shape": "C1-O2-C3-C4 -166°; O2 on C3 equatorial; F7 on N6 equatorial", "relative_energy_kcal_per_mol": 0.00}
{"conformer": "2", "shape": "C1-O2-C3-C4 -167°; O2 on C3 equatorial; F7 on N6 axial", "relative_energy_kcal_per_mol": 0.91}
{"conformer": "3", "shape": "C1-O2-C3-C4 63°; O2 on C3 equatorial; F7 on N6 axial", "relative_energy_kcal_per_mol": 2.82}
{"conformer": "4", "shape": "C1-O2-C3-C4 -69°", "relative_energy_kcal_per_mol": 6.04}
{"conformer": "5", "shape": "C1-O2-C3-C4 174°", "relative_energy_kcal_per_mol": 6.30}

## COC1CCN(O)CC1

{"conformer": "1", "shape": "C1-O2-C3-C4 -73°; C5-N6-O7-H18 -122°; O2 on C3 equatorial; O7 on N6 equatorial", "relative_energy_kcal_per_mol": 0.00}
{"conformer": "2", "shape": "C1-O2-C3-C4 -72°; C5-N6-O7-H18 122°; O2 on C3 axial; O7 on N6 equatorial", "relative_energy_kcal_per_mol": 0.01}
{"conformer": "3", "shape": "C1-O2-C3-C4 -169°; C5-N6-O7-H18 -121°; O2 on C3 axial; O7 on N6 axial", "relative_energy_kcal_per_mol": 0.73}
{"conformer": "4", "shape": "C1-O2-C3-C4 167°; C5-N6-O7-H18 -120°; O2 on C3 equatorial; O7 on N6 axial", "relative_energy_kcal_per_mol": 1.15}
{"conformer": "5", "shape": "C1-O2-C3-C4 -66°; C5-N6-O7-H18 121°; O2 on C3 equatorial; O7 on N6 equatorial", "relative_energy_kcal_per_mol": 2.15}